Calculated positions (Å), molecules relaxed and distorted. Atoms in the order of the SMILES, hydrogens last

**COCC/C(=N\CC(C)C)OC**

Relaxed:
Positions:
C1 -2.709 -1.720 2.149
O2 -2.089 -0.949 1.147
C3 -2.507 -1.341 -0.141
C4 -1.718 -0.541 -1.159
C5 -0.252 -0.868 -1.099
N6 0.706 -0.184 -0.640
C7 0.426 1.114 -0.041
C8 1.701 1.729 0.519
C9 2.718 1.976 -0.585
C10 1.373 3.018 1.260
O11 -0.034 -2.097 -1.626
C12 1.314 -2.550 -1.578
H13 -2.341 -1.366 3.108
H14 -3.798 -1.608 2.117
H15 -2.462 -2.780 2.037
H16 -2.332 -2.413 -0.286
H17 -3.580 -1.150 -0.263
H18 -1.874 0.521 -0.983
H19 -2.082 -0.787 -2.157
H20 0.010 1.802 -0.787
H21 -0.312 1.010 0.759
H22 2.121 1.009 1.227
H23 2.931 1.056 -1.126
H24 3.652 2.364 -0.176
H25 2.333 2.710 -1.296
H26 2.273 3.468 1.680
H27 0.669 2.843 2.074
H28 0.925 3.746 0.580
H29 1.305 -3.538 -2.025
H30 1.667 -2.593 -0.549
H31 1.964 -1.879 -2.137

37.4 kcal/mol higher:
Positions:
C1 -2.669 -1.747 2.106
O2 -2.085 -0.989 1.199
C3 -2.599 -1.328 -0.131
C4 -1.748 -0.497 -1.147
C5 -0.268 -0.865 -1.070
N6 0.765 -0.233 -0.621
C7 0.412 1.080 -0.025
C8 1.721 1.785 0.581
C9 2.719 2.012 -0.626
C10 1.410 2.995 1.291
O11 -0.022 -2.080 -1.655
C12 1.319 -2.619 -1.549
H13 -2.325 -1.333 3.105
H14 -3.805 -1.603 2.081
H15 -2.492 -2.787 2.042
H16 -2.395 -2.356 -0.293
H17 -3.536 -1.135 -0.264
H18 -1.918 0.533 -0.933
H19 -2.108 -0.719 -2.098
H20 0.030 1.815 -0.821
H21 -0.333 0.985 0.765
H22 2.104 1.017 1.263
H23 2.844 1.080 -1.164
H24 3.682 2.306 -0.174
H25 2.342 2.715 -1.286
H26 2.298 3.441 1.629
H27 0.707 2.860 2.077
H28 0.877 3.732 0.577
H29 1.399 -3.552 -2.057
H30 1.627 -2.563 -0.498
H31 1.987 -1.880 -2.127

**N#Cc1ccc(/C(O)=C\C(=O)CN)cc1**

Relaxed:
Positions:
N1 -5.258 2.324 0.893
C2 -4.282 1.832 0.510
C3 -3.073 1.227 0.032
C4 -3.121 -0.014 -0.603
C5 -1.947 -0.587 -1.071
C6 -0.723 0.063 -0.895
C7 0.500 -0.550 -1.454
O8 0.406 -0.936 -2.753
C9 1.665 -0.786 -0.823
C10 1.933 -0.596 0.609
O11 1.141 -0.140 1.413
C12 3.328 -1.027 1.048
N13 3.618 -0.874 2.455
C14 -0.685 1.303 -0.257
C15 -1.853 1.886 0.202
H16 -4.067 -0.520 -0.722
H17 -1.978 -1.556 -1.551
H18 -0.407 -0.583 -3.126
H19 2.458 -1.223 -1.419
H20 3.466 -2.071 0.756
H21 4.049 -0.457 0.457
H22 2.974 -1.440 2.992
H23 3.422 0.079 2.734
H24 0.262 1.801 -0.119
H25 -1.829 2.848 0.693

44.0 kcal/mol higher:
Positions:
N1 -5.258 2.324 0.893
C2 -4.282 1.832 0.510
C3 -3.073 1.227 0.032
C4 -3.121 -0.014 -0.603
C5 -1.947 -0.587 -1.071
C6 -0.723 0.063 -0.895
C7 0.500 -0.550 -1.454
O8 0.406 -0.936 -2.753
C9 1.665 -0.786 -0.823
C10 1.933 -0.596 0.609
O11 1.141 -0.140 1.413
C12 3.286 -0.714 1.136
N13 3.618 -0.874 2.455
C14 -0.685 1.303 -0.257
C15 -1.853 1.886 0.202
H16 -4.067 -0.520 -0.722
H17 -1.978 -1.556 -1.551
H18 -0.407 -0.583 -3.126
H19 2.458 -1.223 -1.419
H20 3.466 -2.071 0.756
H21 4.049 -0.457 0.457
H22 2.974 -1.440 2.992
H23 3.422 0.079 2.734
H24 0.262 1.801 -0.119
H25 -1.829 2.848 0.693

**N#CCC[C@@H](CC=O)[C@H]1CO1**

Relaxed:
Positions:
N1 1.099 2.381 -2.433
C2 0.145 1.824 -2.089
C3 -1.037 1.120 -1.593
C4 -0.959 0.838 -0.087
C5 -0.055 -0.323 0.330
C6 1.401 -0.193 -0.113
C7 1.674 -0.673 -1.514
O8 0.874 -1.269 -2.196
C9 -0.110 -0.450 1.829
C10 -1.012 -1.391 2.487
O11 0.387 -1.675 2.367
H12 -1.903 1.747 -1.807
H13 -1.142 0.193 -2.155
H14 -1.970 0.616 0.259
H15 -0.644 1.751 0.426
H16 -0.447 -1.249 -0.097
H17 1.778 0.828 -0.016
H18 2.033 -0.814 0.533
H19 2.689 -0.469 -1.891
H20 0.202 0.427 2.389
H21 -1.653 -2.016 1.875
H22 -1.352 -1.201 3.495

31.6 kcal/mol higher:
Positions:
N1 1.099 2.381 -2.433
C2 0.145 1.824 -2.089
C3 -1.037 1.120 -1.593
C4 -0.959 0.838 -0.087
C5 -0.055 -0.323 0.330
C6 1.401 -0.193 -0.113
C7 1.470 -0.713 -1.438
O8 0.874 -1.269 -2.196
C9 -0.110 -0.450 1.829
C10 -1.012 -1.391 2.487
O11 0.387 -1.675 2.367
H12 -1.903 1.747 -1.807
H13 -1.142 0.193 -2.155
H14 -1.970 0.616 0.259
H15 -0.644 1.751 0.426
H16 -0.447 -1.249 -0.097
H17 1.778 0.828 -0.016
H18 2.033 -0.814 0.533
H19 2.689 -0.469 -1.891
H20 0.202 0.427 2.389
H21 -1.653 -2.016 1.875
H22 -1.352 -1.201 3.495

**CP(C)[C@@H]1C(=O)OC[C@@H]1N**

30.0 kcal/mol higher:
Positions:
C1 -0.837 -1.672 -0.779
P2 -1.272 0.082 -0.702
C3 -1.056 0.667 -2.442
C4 0.307 0.863 0.010
C5 1.646 0.051 -0.439
O6 2.080 -0.029 -1.495
O7 1.987 -0.836 0.530
C8 1.189 -0.552 1.757
C9 0.512 0.764 1.540
N10 -0.631 0.811 2.366
H11 0.194 -1.826 -1.284
H12 -1.664 -2.070 -1.394
H13 -0.836 -2.111 0.148
H14 -1.132 1.833 -2.521
H15 0.009 0.319 -2.782
H16 -1.846 0.187 -2.992
H17 0.457 1.779 -0.349
H18 0.442 -1.354 1.804
H19 1.866 -0.616 2.544
H20 1.217 1.512 1.855
H21 -1.412 0.343 2.045
H22 -0.986 1.752 2.505

Relaxed:
Positions:
C1 -0.878 -1.645 -0.824
P2 -1.240 0.150 -0.653
C3 -1.022 0.652 -2.402
C4 0.365 0.831 0.031
C5 1.548 0.032 -0.452
O6 2.055 0.030 -1.538
O7 1.986 -0.782 0.543
C8 1.208 -0.588 1.731
C9 0.513 0.759 1.563
N10 -0.650 0.849 2.421
H11 0.056 -1.843 -1.350
H12 -1.699 -2.086 -1.390
H13 -0.855 -2.131 0.150
H14 -1.111 1.734 -2.486
H15 -0.055 0.337 -2.793
H16 -1.821 0.201 -2.989
H17 0.426 1.847 -0.357
H18 0.477 -1.392 1.817
H19 1.877 -0.623 2.586
H20 1.207 1.543 1.870
H21 -1.422 0.320 2.035
H22 -0.968 1.806 2.489

**C#C (acetylene)**

Relaxed:
Positions:
C1 -0.396 -0.220 0.396
C2 0.395 0.219 -0.397
H3 -1.092 -0.607 1.096
H4 1.093 0.608 -1.096

3.6 kcal/mol higher:
Positions:
C1 -0.365 -0.187 0.376
C2 0.391 0.228 -0.405
H3 -1.110 -0.543 1.131
H4 1.122 0.620 -1.098

**C=CCC(=N)OCc1ccc(C#N)cc1**

202.8 kcal/mol higher:
Positions:
C1 4.092 2.897 1.882
C2 2.827 3.103 1.523
C3 1.888 1.760 1.470
C4 1.574 1.182 0.294
N5 2.167 1.661 -0.907
O6 0.461 0.327 0.085
C7 0.160 -0.154 -1.152
C8 -1.024 -1.002 -0.890
C9 -2.134 -0.595 -0.183
C10 -3.333 -1.097 -0.088
C11 -3.291 -2.654 -0.617
C12 -4.576 -3.456 -0.129
N13 -5.484 -4.234 -0.242
C14 -2.091 -3.100 -1.082
C15 -1.072 -2.191 -1.400
H16 4.521 2.062 2.193
H17 4.766 3.740 1.857
H18 2.397 3.711 1.012
H19 2.495 0.915 1.883
H20 1.036 2.069 2.032
H21 2.894 2.154 -0.970
H22 1.142 -0.519 -1.510
H23 -0.071 0.790 -1.880
H24 -2.120 0.505 0.234
H25 -4.090 -1.289 0.717
H26 -2.287 -4.030 -1.766
H27 -0.556 -2.764 -2.016

Relaxed:
Positions:
C1 4.087 2.915 1.850
C2 2.814 2.943 1.461
C3 1.917 1.747 1.459
C4 1.560 1.281 0.069
N5 2.133 1.555 -1.027
O6 0.497 0.451 0.113
C7 0.109 -0.105 -1.146
C8 -1.080 -0.986 -0.911
C9 -2.165 -0.526 -0.164
C10 -3.276 -1.328 0.033
C11 -3.313 -2.608 -0.527
C12 -4.462 -3.442 -0.323
N13 -5.392 -4.114 -0.157
C14 -2.237 -3.077 -1.277
C15 -1.125 -2.264 -1.460
H16 4.543 1.999 2.202
H17 4.701 3.803 1.836
H18 2.382 3.874 1.110
H19 2.390 0.912 1.979
H20 0.985 1.957 1.987
H21 2.914 2.181 -0.857
H22 0.942 -0.663 -1.572
H23 -0.127 0.709 -1.834
H24 -2.130 0.462 0.273
H25 -4.115 -0.976 0.614
H26 -2.270 -4.069 -1.701
H27 -0.284 -2.631 -2.032

**O=C(O)C(OC(F)(F)F)C(=O)O**

Relaxed:
Positions:
O1 -0.740 -2.485 -0.288
C2 0.011 -1.650 0.147
O3 1.064 -1.949 0.887
C4 -0.235 -0.172 -0.134
O5 0.846 0.591 0.375
C6 0.502 1.670 1.125
F7 1.604 2.318 1.418
F8 -0.338 2.473 0.496
F9 -0.090 1.290 2.263
C10 -0.429 0.122 -1.637
O11 0.071 1.073 -2.153
O12 -1.238 -0.726 -2.267
H13 1.534 -1.131 1.101
H14 -1.170 0.084 0.369
H15 -1.395 -1.507 -1.704

7.7 kcal/mol higher:
Positions:
O1 -0.721 -2.474 -0.298
C2 0.014 -1.649 0.148
O3 1.045 -1.951 0.928
C4 -0.240 -0.164 -0.142
O5 0.853 0.596 0.363
C6 0.520 1.667 1.156
F7 1.585 2.317 1.420
F8 -0.318 2.444 0.517
F9 -0.098 1.264 2.259
C10 -0.452 0.098 -1.656
O11 0.084 1.065 -2.136
O12 -1.214 -0.746 -2.230
H13 1.542 -1.167 1.099
H14 -1.209 0.070 0.352
H15 -1.386 -1.490 -1.737